Reaction energies, calculated (isolated molecules, 298.15 K, ±0.9 kcal/mol)

reaction: type; reaction enthalpy (kcal/mol)
Nc1cc(O)cc(Cc2cccc(Cl)c2)c1 + Cl → Nc1cc(O)cc(Cc2ccccc2)c1 + ClCl: reverse of the chlorination of the aromatic ring; 29.7
Nc1cc(O)cc(C(Cl)c2ccccc2)c1 + Cl → Nc1cc(O)cc(Cc2ccccc2)c1 + ClCl: reverse of the chlorination of a saturated carbon; 28.2
Nc1cc(O)cc(Cc2ccccc2[N+](=O)[O-])c1 + O → Nc1cc(O)cc(Cc2ccccc2)c1 + O[N+](=O)[O-]: reverse of the nitration of the aromatic ring with nitric acid; 28.7
Nc1cc(O)c(Cl)c(Cc2ccccc2)c1 + Cl → Nc1cc(O)cc(Cc2ccccc2)c1 + ClCl: reverse of the chlorination of the aromatic ring; 31.0